Tautomeric equilibria, calculated (isolated molecules, 298.15 K, from a machine-learned potential, ±0.4 kcal/mol)

tautomer A: tautomer B | ΔH (A to B) (kcal/mol) | ΔG (A to B) (kcal/mol)
- CC(=O)N(C)CS(C)=O: C=C(O)N(C)CS(C)=O | 21.4 | 22.9
- CC(C)(C)NCC(=O)O: CC(C)(C)NC=C(O)O | 20.4 | 20.0